Isomers, calculated (isolated molecules, 298.15 K, from a machine-learned potential, ±1 kJ/mol)

**C7H12F3N**

{"isomer": "C[C@H]1[C@@H](C(F)(F)F)CC[C@H]1N", "relative_enthalpy_kj_per_mol": 13.9}
{"isomer": "C[C@H]1[C@H](N)CC[C@H]1C(F)(F)F", "relative_enthalpy_kj_per_mol": 8.0}
{"isomer": "C[C@@H]1[C@@H](C(F)(F)F)CC[C@H]1N", "relative_enthalpy_kj_per_mol": 1.4}
{"isomer": "C[C@H]1[C@@H](N)CC[C@@H]1C(F)(F)F", "relative_enthalpy_kj_per_mol": 0.0}

**C13H17ClN2O2S**

{"isomer": "CC(=O)N[C@]1(O)CC[C@@H](Cl)[C@H]1Sc1cccc(C)n1", "relative_enthalpy_kj_per_mol": 12.9}
{"isomer": "CC(=O)N[C@]1(O)CC[C@H](Cl)[C@@H]1Sc1cccc(C)n1", "relative_enthalpy_kj_per_mol": 10.6}
{"isomer": "CC(=O)N[C@]1(O)CC[C@@H](Cl)[C@@H]1Sc1cccc(C)n1", "relative_enthalpy_kj_per_mol": 0.3}
{"isomer": "CC(=O)N[C@]1(O)CC[C@H](Cl)[C@H]1Sc1cccc(C)n1", "relative_enthalpy_kj_per_mol": 0.0}